Calculated positions (Å) and forces (meV/Å, ±9), a distorted molecule. Atoms in the order of the SMILES, hydrogens last

O=C=C(CBr)C(=O)O

Energy above the relaxed shape: 843 meV

Positions:
O1 1.221 1.192 2.163
C2 0.749 0.640 1.270
C3 0.226 -0.019 0.240
C4 1.060 -0.883 -0.630
Br5 1.869 0.104 -2.120
C6 -1.190 0.175 -0.064
O7 -1.770 -0.379 -0.961
O8 -1.597 1.031 0.838
H9 0.432 -1.635 -1.092
H10 1.889 -1.341 -0.104
H11 -2.706 1.103 0.515

Forces:
O1 51 40 70
C2 63 -141 -138
C3 795 -662 -538
C4 88 1 117
Br5 13 12 -37
C6 2630 -1045 -311
O7 -666 497 365
O8 -7357 1247 -1217
H9 -2 -6 -7
H10 24 -25 -30
H11 4361 83 1727